Isomers of C6H9NO3S, computed (gas phase, 298.15 K, machine-learned potential, ±0.2 kcal/mol):

isomer,ΔH relative to the lowest isomer listed (kcal/mol)
C#CCN[C@H](C(=O)O)[S@@](C)=O,0.4
C#CCN[C@H](C(=O)O)[S@](C)=O,0.0